**Conformers, computed (isolated molecules, atoms numbered as in the SMILES, hydrogens last, ±0.1 kcal/mol)**

**N#Cc1ccc(/C(CC2CCC2)=N\O)cc1**

conformer: shape | energy above the lowest (kcal/mol)
1: C5-C6-C7-C8 -53°; C6-C7-C8-C9 -63°; C7-C8-C9-C10 -65°; C7-N13-O14-H28 -177° | 0.00
2: C5-C6-C7-C8 123°; C6-C7-C8-C9 -67°; C7-C8-C9-C10 177°; C7-N13-O14-H28 -177° | 0.30

**N#Cc1ccc(/C(CCCl)=N\O)cc1**

1: C5-C6-C7-C8 -119°; C6-C7-C8-C9 56°; C7-C8-C9-Cl10 61°; C7-N11-O12-H21 178° | 0.00
2: C5-C6-C7-C8 -130°; C6-C7-C8-C9 66°; C7-C8-C9-Cl10 -177°; C7-N11-O12-H21 176° | 0.45
3: C5-C6-C7-C8 49°; C6-C7-C8-C9 -131°; C7-C8-C9-Cl10 66°; C7-N11-O12-H21 176° | 0.88
4: C5-C6-C7-C8 51°; C6-C7-C8-C9 91°; C7-C8-C9-Cl10 -64°; C7-N11-O12-H21 176° | 1.16